Enthalpies of homolysis (calculated, isolated molecules, 298.15 K, machine-learned potential, ±2 kJ/mol)

O=[N+]([O-])C1CC(Cl)CO1:

bond	radicals formed	enthalpy of homolysis (kJ/mol)
C-H	O=[N+]([O-])C1[CH]C(Cl)CO1 + hydrogen atom, [H]	410.7
C-H	O=[N+]([O-])C1C[C](Cl)CO1 + hydrogen atom, [H]	404.4
C-H	O=[N+]([O-])C1CC(Cl)[CH]O1 + hydrogen atom, [H]	398.5
C-H	O=[N+]([O-])[C]1CC(Cl)CO1 + hydrogen atom, [H]	386.3
C-Cl	O=[N+]([O-])C1C[CH]CO1 + chlorine atom, [Cl]	340.4
C-N	O=[N+][O-] + ClC1C[CH]OC1	244.5

OCc1cc(CO)c(Br)o1:

bond	radicals formed	enthalpy of homolysis (kJ/mol)
C-H	OCc1[c]c(CO)c(Br)o1 + hydrogen atom, [H]	503.6
C-C	[CH2]O + OCc1c[c]oc1Br	453.7
C-C	OCc1c[c]c(Br)o1 + [CH2]O	452.3
O-H	[O]Cc1cc(CO)c(Br)o1 + hydrogen atom, [H]	446.4
O-H	[O]Cc1cc(CO)oc1Br + hydrogen atom, [H]	444.0
C-Br	OCc1[c]oc(CO)c1 + bromine atom, [Br]	362.3
C-H	O[CH]c1cc(CO)oc1Br + hydrogen atom, [H]	356.1
C-H	O[CH]c1cc(CO)c(Br)o1 + hydrogen atom, [H]	343.7
C-O	[CH2]c1cc(CO)oc1Br + hydroxyl radical, [OH]	341.0
C-O	hydroxyl radical, [OH] + [CH2]c1cc(CO)c(Br)o1	324.0

CC(C)(C)C1CC(Cc2ccccc2)C(=O)O1:

bond	radicals formed	enthalpy of homolysis (kJ/mol)
C-H	CC(C)(C)C1CC(Cc2cc[c]cc2)C(=O)O1 + hydrogen atom, [H]	472.2
C-H	CC(C)(C)C1CC(Cc2c[c]ccc2)C(=O)O1 + hydrogen atom, [H]	470.6
C-H	CC(C)(C)C1CC(Cc2[c]cccc2)C(=O)O1 + hydrogen atom, [H]	469.2
C-C	[CH2]C1CC(C(C)(C)C)OC1=O + phenyl radical, [c]1ccccc1	438.7
C-H	[CH2]C(C)(C)C1CC(Cc2ccccc2)C(=O)O1 + hydrogen atom, [H]	427.3
C-H	CC(C)(C)C1[CH]C(Cc2ccccc2)C(=O)O1 + hydrogen atom, [H]	410.8
C-H	CC(C)(C)[C]1CC(Cc2ccccc2)C(=O)O1 + hydrogen atom, [H]	402.5
C-H	CC(C)(C)C1C[C](Cc2ccccc2)C(=O)O1 + hydrogen atom, [H]	380.5
C-H	CC(C)(C)C1CC([CH]c2ccccc2)C(=O)O1 + hydrogen atom, [H]	378.4
C-C	methyl radical, [CH3] + C[C](C)C1CC(Cc2ccccc2)C(=O)O1	369.3
C-C	tert-butyl radical, C[C](C)C + O=C1O[CH]CC1Cc1ccccc1	367.6
C-C	CC(C)(C)C1C[CH]C(=O)O1 + benzyl radical, [CH2]c1ccccc1	311.2